## Computed vibrations (gas phase, harmonic)

### c1ncc2nnc3cnncc3c2n1, C8H4N6

Vibrational wavenumbers, cm⁻¹: 93, 118, 217, 219, 238, 392, 420, 424, 473, 478, 508, 565, 580, 646, 667, 760, 768, 771, 852, 875, 936, 936, 953, 960, 974, 1023, 1079, 1089, 1148, 1208, 1254, 1284, 1302, 1306, 1359, 1366, 1397, 1437, 1456, 1512, 1578, 1619, 1631, 1645, 3185, 3199, 3202, 3205
Zero-point energy: 319 kJ/mol
Entropy at 298.15 K (vibrations below 60 cm^-1 counted as 60): 392.3 J/(mol K)
Rotational constants (GHz): 1.736, 0.577, 0.433

### c1ncc2nnncc2c1S[C@H]1CCCCNCC1, C13H17N5S

Vibrational wavenumbers, cm⁻¹: 23, 27, 46, 90, 129, 146, 168, 188, 208, 212, 238, 267, 290, 315, 359, 385, 406, 418, 436, 441, 445, 494, 528, 542, 561, 574, 689, 698, 701, 740, 789, 809, 818, 828, 845, 865, 883, 899, 901, 928, 933, 971, 985, 997, 1020, 1032, 1043, 1051, 1117, 1122, 1133, 1149, 1174, 1184, 1197, 1235, 1244, 1251, 1274, 1283, 1301, 1303, 1314, 1326, 1341, 1353, 1374, 1381, 1386, 1395, 1400, 1415, 1421, 1424, 1464, 1477, 1482, 1485, 1496, 1501, 1510, 1513, 1562, 1612, 1629, 2948, 3000, 3021, 3026, 3034, 3037, 3043, 3057, 3064, 3067, 3079, 3083, 3124, 3179, 3186, 3192, 3565
Zero-point energy: 779 kJ/mol
Entropy at 298.15 K (vibrations below 60 cm^-1 counted as 60): 536.3 J/(mol K)
Rotational constants (GHz): 0.590, 0.215, 0.194